# Reaction energies (computed, isolated molecules, 298.15 K, ±3 kJ/mol)

| reaction | type | reaction enthalpy (kJ/mol) | ΔG (kJ/mol) |
| --- | --- | --- | --- |
| CC(=O)CC=NCS + CN ⇌ CN=C(C)CC=NCS + O | imine formation with methylamine | -4 | 0 |